Dissociation curves (computed, isolated molecules, molecules kept rigid in the shapes that they have in contact, zero with the same shapes far apart, machine-learned potential, ±0.1 kcal/mol)

**c1ccncc1 and CCCC, C···C**

{"distance_angstrom": 3.28, "interaction_energy_kcal_per_mol": -1.2}
{"distance_angstrom": 3.48, "interaction_energy_kcal_per_mol": -2.7}
{"distance_angstrom": 3.68, "interaction_energy_kcal_per_mol": -3.0}
{"distance_angstrom": 3.88, "interaction_energy_kcal_per_mol": -2.9}
{"distance_angstrom": 4.08, "interaction_energy_kcal_per_mol": -2.5}
{"distance_angstrom": 4.38, "interaction_energy_kcal_per_mol": -1.9}
{"distance_angstrom": 4.68, "interaction_energy_kcal_per_mol": -1.4}
{"distance_angstrom": 5.18, "interaction_energy_kcal_per_mol": -0.8}
{"distance_angstrom": 5.68, "interaction_energy_kcal_per_mol": -0.5}
{"distance_angstrom": 6.68, "interaction_energy_kcal_per_mol": -0.2}
{"distance_angstrom": 7.68, "interaction_energy_kcal_per_mol": -0.1}
{"distance_angstrom": 9.68, "interaction_energy_kcal_per_mol": 0.0}

**NO and [H][H], N···H**

{"distance_angstrom": 2.25, "interaction_energy_kcal_per_mol": -0.4}
{"distance_angstrom": 2.45, "interaction_energy_kcal_per_mol": -1.1}
{"distance_angstrom": 2.65, "interaction_energy_kcal_per_mol": -1.2}
{"distance_angstrom": 2.85, "interaction_energy_kcal_per_mol": -1.1}
{"distance_angstrom": 3.05, "interaction_energy_kcal_per_mol": -1.0}
{"distance_angstrom": 3.35, "interaction_energy_kcal_per_mol": -0.7}
{"distance_angstrom": 3.65, "interaction_energy_kcal_per_mol": -0.5}
{"distance_angstrom": 4.15, "interaction_energy_kcal_per_mol": -0.2}
{"distance_angstrom": 4.65, "interaction_energy_kcal_per_mol": -0.1}
{"distance_angstrom": 5.65, "interaction_energy_kcal_per_mol": 0.0}
{"distance_angstrom": 6.65, "interaction_energy_kcal_per_mol": 0.0}
{"distance_angstrom": 8.65, "interaction_energy_kcal_per_mol": 0.0}

**P/C=C/Br and C, Br···C**

{"distance_angstrom": 3.77, "interaction_energy_kcal_per_mol": -0.8}
{"distance_angstrom": 3.97, "interaction_energy_kcal_per_mol": -1.2}
{"distance_angstrom": 4.17, "interaction_energy_kcal_per_mol": -1.3}
{"distance_angstrom": 4.37, "interaction_energy_kcal_per_mol": -1.3}
{"distance_angstrom": 4.57, "interaction_energy_kcal_per_mol": -1.1}
{"distance_angstrom": 4.87, "interaction_energy_kcal_per_mol": -0.9}
{"distance_angstrom": 5.17, "interaction_energy_kcal_per_mol": -0.7}
{"distance_angstrom": 5.67, "interaction_energy_kcal_per_mol": -0.4}
{"distance_angstrom": 6.17, "interaction_energy_kcal_per_mol": -0.3}
{"distance_angstrom": 7.17, "interaction_energy_kcal_per_mol": -0.1}
{"distance_angstrom": 8.17, "interaction_energy_kcal_per_mol": 0.0}
{"distance_angstrom": 10.17, "interaction_energy_kcal_per_mol": 0.0}

**NC[C@@H]1CCN1 and CCO, N···H**

{"distance_angstrom": 1.52, "interaction_energy_kcal_per_mol": -2.9}
{"distance_angstrom": 1.72, "interaction_energy_kcal_per_mol": -7.3}
{"distance_angstrom": 1.92, "interaction_energy_kcal_per_mol": -8.3}
{"distance_angstrom": 2.12, "interaction_energy_kcal_per_mol": -7.8}
{"distance_angstrom": 2.32, "interaction_energy_kcal_per_mol": -6.8}
{"distance_angstrom": 2.62, "interaction_energy_kcal_per_mol": -5.2}
{"distance_angstrom": 2.92, "interaction_energy_kcal_per_mol": -3.8}
{"distance_angstrom": 3.42, "interaction_energy_kcal_per_mol": -2.3}
{"distance_angstrom": 3.92, "interaction_energy_kcal_per_mol": -1.5}
{"distance_angstrom": 4.92, "interaction_energy_kcal_per_mol": -0.7}
{"distance_angstrom": 5.92, "interaction_energy_kcal_per_mol": -0.3}
{"distance_angstrom": 7.92, "interaction_energy_kcal_per_mol": -0.1}

**c1ccsc1 and O=S=O, S···S**

{"distance_angstrom": 3.19, "interaction_energy_kcal_per_mol": -2.5}
{"distance_angstrom": 3.39, "interaction_energy_kcal_per_mol": -4.1}
{"distance_angstrom": 3.59, "interaction_energy_kcal_per_mol": -4.4}
{"distance_angstrom": 3.79, "interaction_energy_kcal_per_mol": -4.2}
{"distance_angstrom": 3.99, "interaction_energy_kcal_per_mol": -3.7}
{"distance_angstrom": 4.29, "interaction_energy_kcal_per_mol": -2.9}
{"distance_angstrom": 4.59, "interaction_energy_kcal_per_mol": -2.2}
{"distance_angstrom": 5.09, "interaction_energy_kcal_per_mol": -1.4}
{"distance_angstrom": 5.59, "interaction_energy_kcal_per_mol": -0.9}
{"distance_angstrom": 6.59, "interaction_energy_kcal_per_mol": -0.4}
{"distance_angstrom": 7.59, "interaction_energy_kcal_per_mol": -0.2}
{"distance_angstrom": 9.59, "interaction_energy_kcal_per_mol": -0.1}

**NC(=O)[C@@H]1CS1 and COC=O, H···O**

{"distance_angstrom": 1.56, "interaction_energy_kcal_per_mol": -3.0}
{"distance_angstrom": 1.76, "interaction_energy_kcal_per_mol": -7.9}
{"distance_angstrom": 1.96, "interaction_energy_kcal_per_mol": -8.9}
{"distance_angstrom": 2.16, "interaction_energy_kcal_per_mol": -8.3}
{"distance_angstrom": 2.36, "interaction_energy_kcal_per_mol": -7.2}
{"distance_angstrom": 2.66, "interaction_energy_kcal_per_mol": -5.5}
{"distance_angstrom": 2.96, "interaction_energy_kcal_per_mol": -4.0}
{"distance_angstrom": 3.46, "interaction_energy_kcal_per_mol": -2.5}
{"distance_angstrom": 3.96, "interaction_energy_kcal_per_mol": -1.5}
{"distance_angstrom": 4.96, "interaction_energy_kcal_per_mol": -0.7}
{"distance_angstrom": 5.96, "interaction_energy_kcal_per_mol": -0.4}
{"distance_angstrom": 7.96, "interaction_energy_kcal_per_mol": -0.1}